# Conformers, computed (isolated molecules, atoms numbered as in the SMILES, hydrogens last, ±0.4 kJ/mol)

## C[C@H](B(O)O)c1ncc(Br)cn1

conformer: shape | relative energy (kJ/mol)
- 1: C1-C2-B3-O4 83°; C2-B3-O4-H17 -176°; C2-B3-O5-H18 -3°; C1-C2-C6-N7 -94°; hydrogen bond O5-H···N12 1.94 Å | 0.00
- 2: C1-C2-B3-O4 -173°; C2-B3-O4-H17 4°; C2-B3-O5-H18 -3°; C1-C2-C6-N7 -172°; hydrogen bond O4-H···N7 2.03 Å | 9.52
- 3: C1-C2-B3-O4 13°; C2-B3-O4-H17 179°; C2-B3-O5-H18 -180°; C1-C2-C6-N7 -108° | 27.88

## C[C@H](B(O)O)c1nn[nH]c1C[C@@H]1C[C@](C)(C(N)=O)[C@H]1OCS

- 1: C1-C2-B3-O4 74°; C2-B3-O4-H27 -177°; C2-B3-O5-H28 -3°; C1-C2-C6-N7 93°; N9-C10-C11-C12 -19°; hydrogen bond O5-H···N7 1.90 Å; hydrogen bond N9-H···O20 1.95 Å | 0.00
- 2: C1-C2-B3-O4 83°; C2-B3-O4-H27 -176°; C2-B3-O5-H28 -4°; C1-C2-C6-N7 80°; N9-C10-C11-C12 -111°; hydrogen bond O5-H···N7 1.97 Å | 10.78
- 3: C1-C2-B3-O4 -1°; C2-B3-O4-H27 -4°; C2-B3-O5-H28 -179°; C1-C2-C6-N7 75°; N9-C10-C11-C12 82°; hydrogen bond N17-H···O5 2.16 Å | 25.89
- 4: C1-C2-B3-O4 -171°; C2-B3-O4-H27 1°; C2-B3-O5-H28 0°; C1-C2-C6-N7 -163°; N9-C10-C11-C12 -96°; hydrogen bond O4-H···N7 2.11 Å | 28.23
- 5: C1-C2-B3-O4 167°; C2-B3-O4-H27 164°; C2-B3-O5-H28 -176°; C1-C2-C6-N7 -137°; N9-C10-C11-C12 -116° | 41.91

## C[C@](Br)(C(=O)Nc1nn[nH]n1)[C@H](Cl)CN

- 1: C1-C2-C4-O5 -50°; C2-C4-N6-C7 175°; C4-N6-C7-N8 -176°; C1-C2-C12-Cl13 176°; C2-C12-C14-N15 -177° | 0.00
- 2: C1-C2-C4-O5 -23°; C2-C4-N6-C7 172°; C4-N6-C7-N8 48°; C1-C2-C12-Cl13 -68°; C2-C12-C14-N15 54°; hydrogen bond N6-H···N15 2.00 Å | 3.62
- 3: C1-C2-C4-O5 -7°; C2-C4-N6-C7 179°; C4-N6-C7-N8 -40°; C1-C2-C12-Cl13 72°; C2-C12-C14-N15 -170° | 4.75
- 4: C1-C2-C4-O5 -5°; C2-C4-N6-C7 173°; C4-N6-C7-N8 -163°; C1-C2-C12-Cl13 -170°; C2-C12-C14-N15 65° | 5.08
- 5: C1-C2-C4-O5 -10°; C2-C4-N6-C7 178°; C4-N6-C7-N8 170°; C1-C2-C12-Cl13 69°; C2-C12-C14-N15 68° | 5.57

## C[C@](Br)(CC(F)F)[C@H]1CC[C@@H](C(=O)Nc2nocc2/C=C/Br)CO1

- 1: C1-C2-C4-C5 -20°; C2-C4-C5-F6 177°; C1-C2-C8-C9 60°; C10-C11-C12-O13 -19°; C11-C12-N14-C15 172°; C2 on C8 equatorial; C12 on C11 axial | 0.00
- 2: C1-C2-C4-C5 56°; C2-C4-C5-F6 -75°; C1-C2-C8-C9 -62°; C10-C11-C12-O13 48°; C11-C12-N14-C15 178° | 0.42
- 3: C1-C2-C4-C5 58°; C2-C4-C5-F6 169°; C1-C2-C8-C9 -54°; C10-C11-C12-O13 94°; C11-C12-N14-C15 -176° | 2.09
- 4: C1-C2-C4-C5 57°; C2-C4-C5-F6 -74°; C1-C2-C8-C9 -62°; C10-C11-C12-O13 -112°; C11-C12-N14-C15 -168° | 8.31
- 5: C1-C2-C4-C5 56°; C2-C4-C5-F6 -72°; C1-C2-C8-C9 55°; C10-C11-C12-O13 -131°; C11-C12-N14-C15 -173° | 9.72

## C[C@](Br)(CC(F)F)[C@H]1CC[C@@H](C(=O)Nc2nocc2/C=C\Br)CO1

- 1: C1-C2-C4-C5 -64°; C2-C4-C5-F6 -73°; C1-C2-C8-C9 -176°; C10-C11-C12-O13 -114°; C11-C12-N14-C15 170°; hydrogen bond N14-H···O24 2.14 Å | 0.00
- 2: C1-C2-C4-C5 -73°; C2-C4-C5-F6 51°; C1-C2-C8-C9 -176°; C10-C11-C12-O13 -114°; C11-C12-N14-C15 173°; hydrogen bond N14-H···O24 2.15 Å | 2.05
- 3: C1-C2-C4-C5 -60°; C2-C4-C5-F6 173°; C1-C2-C8-C9 179°; C10-C11-C12-O13 39°; C11-C12-N14-C15 -169° | 7.08
- 4: C1-C2-C4-C5 56°; C2-C4-C5-F6 -74°; C1-C2-C8-C9 -45°; C10-C11-C12-O13 101°; C11-C12-N14-C15 -7°; C2 on C8 axial; C12 on C11 equatorial | 8.76
- 5: C1-C2-C4-C5 -75°; C2-C4-C5-F6 62°; C1-C2-C8-C9 46°; C10-C11-C12-O13 27°; C11-C12-N14-C15 -166° | 13.05

## C[C@](Br)(C[Si](C)(C)C)[C@H](Oc1ccc(N)cc1C(F)F)C(N)=O

- 1: C1-C2-C4-Si5 -58°; C2-C4-Si5-C6 88°; C1-C2-C9-O10 -59°; C2-C9-O10-C11 162°; C9-O10-C11-C12 -22° | 0.00
- 2: C1-C2-C4-Si5 173°; C2-C4-Si5-C6 161°; C1-C2-C9-O10 77°; C2-C9-O10-C11 -180°; C9-O10-C11-C12 -46° | 17.03
- 3: C1-C2-C4-Si5 71°; C2-C4-Si5-C6 91°; C1-C2-C9-O10 65°; C2-C9-O10-C11 170°; C9-O10-C11-C12 -15° | 17.16
- 4: C1-C2-C4-Si5 172°; C2-C4-Si5-C6 80°; C1-C2-C9-O10 -175°; C2-C9-O10-C11 158°; C9-O10-C11-C12 17° | 18.11
- 5: C1-C2-C4-Si5 69°; C2-C4-Si5-C6 88°; C1-C2-C9-O10 175°; C2-C9-O10-C11 168°; C9-O10-C11-C12 -61° | 25.73